Computed bond dissociation enthalpies of ONCCC1CC1 (gas phase, 298.15 K, ±1.8 kJ/mol)

bond	radicals formed	bond dissociation enthalpy (kJ/mol)
N-O	[OH] + [NH]CCC1CC1	265
C-N	[NH]O + [CH2]CC1CC1	296
C-C	[CH2]NO + [CH2]C1CC1	346
C-C	[CH2]CNO + [CH]1CC1	416
O-H	[O]NCCC1CC1 + [H]	314
N-H	O[N]CCC1CC1 + [H]	340
C-H	ON[CH]CC1CC1 + [H]	398
C-H	ONC[CH]C1CC1 + [H]	411
C-H	ONCC[C]1CC1 + [H]	444
C-H	ONCCC1[CH]C1 + [H]	456